Computed conformers of C=C[C@H](O)S/C=C\OC(C)=O (isolated molecules, atoms numbered as in the SMILES, hydrogens last, ±0.1 kcal/mol)

| conformer | shape | ΔE (kcal/mol) |
| --- | --- | --- |
| 1 | C1-C2-C3-O4 4°; C2-C3-O4-H16 -172°; C2-C3-S5-C6 61°; C3-S5-C6-C7 180°; C6-C7-O8-C9 -178° | 0.00 |
| 2 | C1-C2-C3-O4 -2°; C2-C3-O4-H16 -68°; C2-C3-S5-C6 -173°; C3-S5-C6-C7 168°; C6-C7-O8-C9 -179° | 0.36 |
| 3 | C1-C2-C3-O4 -2°; C2-C3-O4-H16 -68°; C2-C3-S5-C6 -174°; C3-S5-C6-C7 173°; C6-C7-O8-C9 176° | 0.40 |
| 4 | C1-C2-C3-O4 -125°; C2-C3-O4-H16 -175°; C2-C3-S5-C6 64°; C3-S5-C6-C7 -162°; C6-C7-O8-C9 179° | 1.52 |
| 5 | C1-C2-C3-O4 -124°; C2-C3-O4-H16 -174°; C2-C3-S5-C6 65°; C3-S5-C6-C7 -161°; C6-C7-O8-C9 179° | 1.53 |